Computed enthalpies of isomers (isolated molecules, 298.15 K)

C7H14O2 (±0.19 kcal/mol):

isomer: relative enthalpy (kcal/mol)
CCO[C@@]1(O)CC[C@@H]1C: 0.0
CCO[C@@]1(O)CC[C@H]1C: 0.8

C15H15F2N3S (±0.3 kcal/mol):

FC(F)[C@@H]1CCSC[C@@H]1/C=C/c1cccc2cnnnc12: 0.0
FC(F)[C@@H]1CCSC[C@H]1/C=C/c1cccc2cnnnc12: 0.6
FC(F)[C@@H]1CCSC[C@@H]1/C=C\c1cccc2cnnnc12: 1.2
FC(F)[C@@H]1CCSC[C@H]1/C=C\c1cccc2cnnnc12: 3.5

C7H10O (±0.18 kcal/mol):

C#C[C@@H]1C[C@@H](C)CO1: 0.0
C#C[C@@H]1C[C@H](C)CO1: 0.3

C15H26O2 (±0.3 kcal/mol):

CCOCC(C)(C)[C@@H]1C[C@@]2(C=O)CCCC[C@@H]12: 0.0
CCOCC(C)(C)[C@@H]1C[C@]2(C=O)CCCC[C@H]12: 5.3
CCOCC(C)(C)[C@@H]1C[C@]2(C=O)CCCC[C@@H]12: 9.0
CCOCC(C)(C)[C@@H]1C[C@@]2(C=O)CCCC[C@H]12: 14.2

C14H17Cl (±0.7 kcal/mol):

C=C(/C=C/c1ccc(Cl)cc1)C(C)(C)C: 0.0
C=C[C@@H](Cc1ccccc1)C[C@@H](Cl)C=C: 7.0
C=C[C@@H](C)C[C@H](C=C)c1ccc(Cl)cc1: 7.6
C=C[C@@H](CCl)C[C@H](C=C)c1ccccc1: 8.5

C11H12O2S (±0.2 kcal/mol):

CSC/C=C/c1cccc(C(=O)O)c1: 0.0
CSC/C=C\c1cccc(C(=O)O)c1: 2.1

C16H29NO3 (±0.9 kcal/mol):

CCO[C@@H]1CCCCC[C@@H]1OC(=O)[C@@H]1CCCNCC1: 0.0
CO[C@@H]1[C@H](OC)CCCC[C@@H]2CCOC[C@]21/C=C(/C)N: 38.2

C8H14N2O2 (±0.5 kcal/mol):

C=C[C@@H](CN)C(=O)NCC(C)=O: 0.0
C[C@@]1([N+](=O)[O-])CCC[C@]2(N)C[C@@H]21: 63.4